Computed positions (Å) and forces (eV/Å, ±0.009), distorted molecules. Atoms in the order of the SMILES, hydrogens last

C=C[C@@H](F)OC(=O)Cc1ccc(OC)cc1:

Energy above the relaxed shape: 5.132 eV

29
positions, forces
C -1.333 0.400 3.045 1.702 1.139 -7.330
C -2.513 -0.072 2.790 -3.044 -1.750 -1.848
C -3.322 -0.504 1.410 11.519 -4.337 2.988
F -4.461 -0.184 1.516 -9.437 3.742 0.061
O -2.552 0.106 0.426 -0.157 -0.834 -2.580
C -2.405 -0.649 -0.736 -4.242 -4.099 0.345
O -3.008 -1.795 -0.896 3.143 5.247 0.654
C -1.645 0.109 -1.772 -8.056 1.402 -1.661
C -0.360 0.229 -1.431 7.969 3.316 2.712
C 0.580 -0.779 -1.618 -4.010 -3.091 -2.051
C 1.845 -0.767 -1.256 5.793 0.821 1.303
C 2.343 0.410 -0.590 0.876 1.681 0.036
O 3.684 0.693 -0.138 -1.911 -4.180 -2.056
C 4.484 -0.579 -0.424 3.809 6.666 3.104
C 1.508 1.530 -0.421 -0.765 -0.429 0.379
C 0.151 1.430 -0.813 1.646 -2.286 -0.188
H -1.010 0.876 3.874 1.067 0.788 2.727
H -0.761 0.709 1.923 -1.084 -0.959 3.571
H -3.218 -0.312 3.523 -0.827 -0.097 1.721
H -3.301 -1.632 1.319 0.618 1.154 -0.177
H -1.782 -0.407 -2.704 -0.233 -0.276 -0.443
H -2.260 1.168 -1.858 1.666 -2.478 0.181
H 0.229 -1.789 -2.076 0.344 1.956 0.554
H 2.597 -1.578 -1.575 -1.594 1.218 0.778
H 4.203 -1.387 0.119 -1.414 -2.318 1.238
H 5.456 -0.129 0.138 -1.677 -1.676 -1.451
H 4.750 -0.690 -1.424 -0.160 -0.283 -1.718
H 1.879 2.439 0.126 -0.334 -1.131 -0.775
H -0.466 2.212 -0.500 -1.207 1.095 -0.071

CC(=O)O/C=C\C(=O)OCC(N)=O:

Energy above the relaxed shape: 0.377 eV

22
positions, forces
C -0.567 0.888 3.965 0.300 -1.032 -1.004
C -1.476 0.068 3.077 -2.200 -0.303 2.686
O -2.503 -0.492 3.475 2.144 0.945 -1.082
O -1.054 0.074 1.810 0.814 0.432 0.405
C -1.781 -0.622 0.953 -1.282 -1.012 -1.229
C -1.477 -0.681 -0.336 0.776 0.178 -1.865
C -0.319 0.003 -1.012 -0.380 0.549 1.894
O 0.454 0.754 -0.419 -0.553 -0.902 -1.209
O -0.295 -0.285 -2.321 0.324 0.316 0.269
C 0.713 0.408 -3.085 -0.831 0.451 -0.689
C 2.017 -0.324 -3.104 2.207 -0.710 -1.071
N 2.596 -0.561 -1.876 -0.157 -0.560 -2.705
O 2.553 -0.636 -4.191 -1.093 0.515 2.257
H 0.414 0.409 3.957 0.026 0.161 -0.078
H -0.464 1.879 3.553 0.019 0.316 0.020
H -0.933 0.868 4.961 -0.420 0.203 0.641
H -2.669 -1.147 1.309 0.429 0.318 0.235
H -2.112 -1.229 -1.026 0.009 -0.040 0.400
H 0.337 0.420 -4.127 0.225 0.060 0.754
H 0.834 1.436 -2.693 -0.020 -0.539 -0.179
H 3.502 -0.964 -1.864 0.504 -0.266 -0.089
H 2.244 -0.154 -1.074 -0.839 0.922 1.641

COCCC(=O)O/N=C/SC:

Energy above the relaxed shape: 1.012 eV

22
positions, forces
C 1.571 4.423 -0.682 0.025 -0.201 -0.104
O 0.486 3.576 -0.381 -1.493 1.757 -0.727
C 0.730 2.255 -0.497 5.806 -0.674 5.352
C -0.341 1.403 -0.021 -2.143 -0.351 -0.692
C -0.017 -0.065 0.040 0.343 0.040 -0.150
O 1.067 -0.553 -0.084 -0.092 0.016 -0.017
O -1.171 -0.760 0.261 -0.031 0.075 0.024
N -0.943 -2.161 0.361 0.014 0.002 0.009
C -2.075 -2.735 0.509 -0.005 0.029 -0.004
S -2.205 -4.451 0.670 0.003 0.009 -0.003
C -0.470 -4.910 0.554 0.015 -0.022 0.017
H 2.360 4.336 0.070 -0.034 -0.130 0.038
H 1.993 4.187 -1.663 -0.007 0.007 0.022
H 1.193 5.441 -0.690 -0.029 -0.048 0.011
H 1.661 2.070 0.410 -1.846 0.080 -2.104
H 1.304 1.921 -1.311 0.019 -0.264 -1.797
H -0.760 1.711 0.938 0.180 0.137 -0.061
H -1.118 1.567 -0.768 -0.722 -0.478 0.194
H -3.012 -2.186 0.540 0.008 -0.003 0.004
H -0.062 -4.592 -0.400 0.000 0.003 -0.008
H 0.094 -4.452 1.360 -0.008 -0.001 -0.005
H -0.441 -5.993 0.638 -0.002 0.018 -0.001

FC(F)(F)c1ccc([C@@H]2O[C@H]2CCl)cc1:

Energy above the relaxed shape: 0.301 eV

23
positions, forces
F -0.390 4.435 1.681 -0.188 -0.614 -0.542
C -0.239 3.923 0.435 0.330 1.660 -0.160
F -1.316 4.291 -0.281 0.029 0.015 0.279
F 0.810 4.607 -0.090 -0.402 -0.613 0.109
C -0.065 2.457 0.394 0.221 -1.196 0.561
C -0.968 1.655 1.124 0.682 -0.117 -0.815
C -0.861 0.267 1.110 0.869 0.841 -0.565
C 0.164 -0.325 0.377 1.240 0.185 -0.260
C 0.290 -1.802 0.345 -0.623 -0.837 0.116
O 1.504 -2.369 -0.156 0.524 -0.017 0.138
C 0.359 -2.561 -0.935 -1.345 1.163 -0.812
C -0.220 -3.949 -1.010 2.173 -0.306 0.124
Cl -1.871 -3.933 -1.498 -0.985 0.044 -0.150
C 1.130 0.466 -0.294 -1.230 0.338 -0.094
C 0.988 1.867 -0.314 0.334 -0.206 -0.107
H -1.766 2.111 1.651 -0.518 0.411 0.479
H -1.521 -0.341 1.671 -0.630 -0.393 0.387
H -0.139 -2.368 1.207 0.374 0.590 -0.673
H 0.269 -1.963 -1.897 0.335 -0.702 1.231
H 0.365 -4.515 -1.743 -0.271 0.032 0.006
H -0.057 -4.457 -0.057 -0.405 0.129 -0.012
H 1.889 -0.021 -0.894 0.067 0.059 0.264
H 1.706 2.492 -0.877 -0.583 -0.468 0.495